Relaxed molecules: computed positions (Å); atoms in the order of the SMILES, hydrogens last

23
C10H11NO
O 2.729 1.128 -0.547
C 2.902 1.268 0.790
C 1.954 1.107 1.717
C 0.557 0.741 1.375
C -0.096 -0.427 2.040
C 0.301 -0.544 0.592
C -0.714 -0.573 -0.484
C -1.933 0.100 -0.395
C -2.821 0.040 -1.460
N -2.591 -0.632 -2.591
C -1.424 -1.275 -2.670
C -0.468 -1.275 -1.662
H 1.807 0.904 -0.712
H 3.921 1.526 1.036
H 2.223 1.263 2.752
H -0.109 1.555 1.113
H -1.154 -0.368 2.256
H 0.493 -0.986 2.751
H 1.180 -1.143 0.398
H -2.200 0.667 0.487
H -3.769 0.558 -1.401
H -1.242 -1.817 -3.590
H 0.458 -1.820 -1.794

SMILES: O/C=C\[C@@H]1C[C@H]1c1ccncc1

---

20
C6H11NOS
C 3.033 0.629 -1.111
C 2.257 0.733 0.200
C 1.113 1.689 0.081
C -0.192 1.441 0.277
C -0.732 0.150 0.661
N -1.998 0.000 0.815
S -2.463 -1.563 1.306
C -3.509 -1.821 -0.126
O -1.345 -2.515 1.179
H 3.386 1.609 -1.432
H 2.402 0.225 -1.902
H 3.897 -0.022 -0.999
H 2.927 1.098 0.982
H 1.920 -0.253 0.511
H 1.387 2.697 -0.215
H -0.915 2.233 0.144
H -0.063 -0.698 0.808
H -2.877 -1.782 -1.011
H -3.958 -2.805 -0.016
H -4.271 -1.046 -0.153

SMILES: CC/C=C\C=N\[S@@](C)=O

---

24
C8H13NO2
C 0.833 -0.435 4.352
C 0.052 -0.937 3.164
O -0.903 -1.679 3.262
N 0.490 -0.465 1.953
C -0.142 -0.778 0.751
C 0.246 -0.314 -0.441
C -0.443 -0.672 -1.696
C 0.301 -0.647 -3.007
C -0.757 0.382 -2.739
C -0.371 1.807 -2.476
O -1.236 2.432 -1.543
H 0.506 0.576 4.596
H 1.903 -0.409 4.152
H 0.632 -1.080 5.199
H 1.288 0.147 1.936
H -0.982 -1.445 0.878
H 1.104 0.346 -0.502
H -1.188 -1.448 -1.589
H 1.330 -0.315 -2.975
H 0.097 -1.426 -3.726
H -1.702 0.256 -3.250
H 0.668 1.857 -2.134
H -0.439 2.396 -3.389
H -1.286 1.856 -0.776

SMILES: CC(=O)N/C=C/[C@@H]1C[C@@H]1CO

---

25
C9H11N3OS
C -1.492 -0.245 3.490
S -1.870 0.701 2.015
O -1.461 2.103 2.292
C -0.559 -0.042 1.002
C -0.336 0.719 -0.320
N 0.311 1.983 -0.016
C -1.645 0.894 -1.000
N -2.662 1.045 -1.531
C 0.570 -0.144 -1.194
C 1.950 -0.076 -1.036
C 2.749 -0.923 -1.795
N 2.275 -1.810 -2.673
C 0.948 -1.862 -2.814
C 0.060 -1.060 -2.106
H -0.475 -0.016 3.802
H -2.199 0.071 4.253
H -1.615 -1.308 3.285
H -0.862 -1.071 0.803
H 0.377 -0.020 1.561
H -0.226 2.483 0.687
H 0.380 2.554 -0.849
H 2.387 0.631 -0.348
H 3.826 -0.886 -1.693
H 0.574 -2.579 -3.533
H -1.003 -1.145 -2.284

SMILES: C[S@@](=O)C[C@](N)(C#N)c1ccncc1

---

27
C11H13NOS
C 2.812 3.172 0.235
C 2.085 1.968 -0.318
O 2.364 1.504 -1.408
N 1.108 1.469 0.501
C 0.275 0.347 0.319
C 0.356 -0.450 -0.765
C -0.363 -1.680 -1.030
C -0.246 -2.385 -2.207
C -0.981 -3.596 -2.222
C -1.648 -3.810 -1.050
S -1.391 -2.538 0.067
C -0.641 0.130 1.472
C -1.388 1.308 2.056
C -2.131 0.250 1.296
H 2.485 3.460 1.231
H 3.875 2.947 0.255
H 2.663 4.007 -0.447
H 0.967 1.952 1.369
H 1.064 -0.174 -1.531
H 0.367 -2.035 -3.024
H -1.014 -4.276 -3.059
H -2.281 -4.639 -0.784
H -0.314 -0.615 2.186
H -1.506 1.345 3.128
H -1.273 2.268 1.573
H -2.482 0.501 0.308
H -2.756 -0.433 1.848

SMILES: CC(=O)N/C(=C/c1cccs1)C1CC1

---

24
C10H11BrO2
C -1.136 3.138 1.443
O -0.265 2.675 0.401
C -0.802 1.740 -0.391
O -1.918 1.306 -0.258
C 0.154 1.322 -1.483
C -0.059 -0.143 -1.828
Br 1.009 -0.553 -3.424
C 0.292 -1.072 -0.703
C 1.593 -1.146 -0.204
C 1.885 -1.971 0.873
C 0.879 -2.731 1.464
C -0.419 -2.661 0.971
C -0.711 -1.834 -0.108
H -2.039 3.566 1.016
H -0.569 3.889 1.980
H -1.403 2.314 2.098
H 1.180 1.509 -1.172
H -0.048 1.945 -2.355
H -1.086 -0.304 -2.139
H 2.381 -0.573 -0.674
H 2.897 -2.026 1.248
H 1.107 -3.376 2.300
H -1.204 -3.247 1.426
H -1.723 -1.765 -0.484

SMILES: COC(=O)C[C@@H](Br)c1ccccc1